Computed reaction thermochemistry (isolated molecules, 298.15 K, ±0.7 kcal/mol)

reaction: type; reaction enthalpy (kcal/mol); Gibbs energy of reaction (kcal/mol); log10 K
OCN1CCOC(C(F)(F)F)C1 + methane, C = CC1CN(CO)CCO1 + fluoroform, FC(F)F: exchange of groups with methane; 4.1; 2.4; -1.8
OCN1CCOC(C(F)(F)F)C1 = O=CN1CCOC(C(F)(F)F)C1 + hydrogen, [H][H]: loss of hydrogen from the alcohol; 3.0; -5.8; 4.2
NCC1COC1=O + chlorine, ClCl = NCC1(Cl)COC1=O + hydrogen chloride, Cl: chlorination of a saturated carbon; -27.7; -27.2; 19.9
NCC1COC1=O + methane, C = CC1COC1=O + methylamine, CN: exchange of groups with methane; 5.6; 3.5; -2.5
c1ccc(Cn2cccc2)cc1 + chlorine, ClCl = Clc1cccc(Cn2cccc2)c1 + hydrogen chloride, Cl: chlorination of the aromatic ring; -29.5; -28.8; 21.1
c1ccc(Cn2cccc2)cc1 + nitric acid, O[N+](=O)[O-] = O=[N+]([O-])c1cccn1Cc1ccccc1 + water, O: nitration of the aromatic ring with nitric acid; -29.1; -27.1; 19.9
Cc1cc(F)cc(C(C)C)c1 + chlorine, ClCl = Cc1cc(F)c(Cl)c(C(C)C)c1 + hydrogen chloride, Cl: chlorination of the aromatic ring; -26.2; -25.6; 18.8
Cc1cc(F)cc(C(C)C)c1 + chlorine, ClCl = Cc1cc(F)cc(C(C)CCl)c1 + hydrogen chloride, Cl: chlorination of a saturated carbon; -28.7; -28.2; 20.6